Reaction energies, computed (gas phase, 298.15 K, from a machine-learned potential, ±5 kJ/mol)

reaction: ΔH (kJ/mol); ΔG (kJ/mol)
- NNc1ccccc1C#CC1CCCCc2occc21 + nitric acid (O[N+](=O)[O-]) → NNc1cccc([N+](=O)[O-])c1C#CC1CCCCc2occc21 + water (O): -113.5; -107.1
- NNc1ccccc1C#CC1CCCCc2occc21 + chlorine (ClCl) → NNc1c(Cl)cccc1C#CC1CCCCc2occc21 + hydrogen chloride (Cl): -109.6; -107.4
- O=C(Nc1cnccn1)c1cnc(S(=O)(=O)NC2CC2)[nH]1 + hydrogen ([H][H]) → CCCNS(=O)(=O)c1ncc(C(=O)Nc2cnccn2)[nH]1: -158.1; -125.1
- O=C(Nc1cnccn1)c1cnc(S(=O)(=O)NC2CC2)[nH]1 + chlorine (ClCl) → O=C(Nc1cnccn1)c1[nH]c(S(=O)(=O)NC2CC2)nc1Cl + hydrogen chloride (Cl): -125.6; -120.5